Calculated positions (Å) and forces (eV/Å, ±0.009), distorted molecules. Atoms in the order of the SMILES, hydrogens last

# O=C(CCCO)C[C@H](O)C(=O)O

Energy above the relaxed shape: 0.415 eV

24
positions, forces
O 0.881 -0.810 0.718 -0.219 -0.208 0.400
C 0.507 -0.110 -0.207 -0.110 -0.965 -0.899
C 1.051 1.240 -0.441 0.053 1.050 0.300
C 1.674 1.887 0.782 -2.248 -1.025 1.251
C 0.629 2.196 1.908 0.178 -0.946 -1.913
O -0.368 3.033 1.337 1.203 -0.386 -1.244
C -0.457 -0.642 -1.259 -0.810 0.522 0.929
C -0.658 -2.167 -1.303 0.508 1.000 -0.280
O -1.226 -2.428 -2.561 0.386 -0.227 0.348
C -1.534 -2.698 -0.192 -3.805 -1.637 -1.947
O -2.602 -3.255 -0.545 2.446 1.089 1.221
O -1.180 -2.546 1.053 1.099 0.666 -0.214
H 0.254 1.876 -0.817 -0.093 0.053 -0.212
H 1.804 1.168 -1.226 -0.031 -0.131 -0.199
H 2.144 2.770 0.526 0.899 1.905 -0.664
H 2.405 1.238 1.184 0.810 -0.731 0.536
H 0.197 1.256 2.264 -0.004 0.081 0.000
H 1.108 2.683 2.713 0.638 0.563 0.960
H -1.006 3.208 1.985 -1.289 0.384 1.231
H -0.134 -0.307 -2.242 0.017 -0.035 -0.045
H -1.445 -0.149 -1.068 0.673 -0.264 -0.235
H 0.327 -2.613 -1.175 0.173 -0.342 -0.254
H -1.990 -2.985 -2.373 -0.247 -0.130 0.066
H -0.340 -2.010 0.971 -0.225 -0.288 0.862

# C=C/C=C(\OC)C(=O)CCO

Energy above the relaxed shape: 0.331 eV

23
positions, forces
C -3.097 0.675 -2.339 0.791 -0.343 1.481
C -1.826 0.292 -2.196 0.680 -0.215 1.092
C -1.180 0.117 -0.873 -1.094 0.091 -0.229
C 0.094 -0.289 -0.678 -1.282 0.418 0.808
O 0.785 -0.610 -1.762 1.882 -0.102 -1.083
C 2.093 0.012 -1.889 0.115 -0.886 -0.037
C 0.641 -0.510 0.700 0.726 -0.262 -1.534
O 1.732 -1.058 0.809 -0.273 0.177 0.268
C -0.141 -0.045 1.865 0.092 -1.336 1.285
C 0.623 -0.305 3.174 -1.642 -1.850 0.073
O 1.798 0.381 3.265 2.356 0.125 -1.155
H -3.739 0.841 -1.497 -0.119 0.142 0.372
H -3.519 0.788 -3.272 -0.795 0.212 -1.866
H -1.215 0.067 -3.051 0.117 0.075 -0.226
H -1.833 0.255 -0.011 0.252 0.079 -0.210
H 2.445 -0.147 -2.923 -0.481 0.217 0.530
H 2.802 -0.457 -1.208 -0.093 -0.104 -0.046
H 2.035 1.055 -1.622 -0.143 0.433 -0.220
H -1.108 -0.553 1.881 0.089 -0.174 0.065
H -0.376 0.973 1.792 -0.160 1.623 -0.260
H 0.001 0.011 4.015 0.005 0.000 -0.094
H 0.764 -1.424 3.288 -0.066 1.056 -0.135
H 2.403 -0.006 2.572 -0.958 0.623 1.121

# CCC(=O)O/N=C/c1ccc(Cl)cc1

Energy above the relaxed shape: 0.426 eV

24
positions, forces
C -0.013 4.910 -1.522 -0.441 1.370 -2.069
C -0.793 3.660 -1.381 0.550 -2.308 -0.977
C 0.106 2.542 -0.798 -1.549 1.236 -0.391
O 1.228 2.679 -0.457 1.007 -0.120 0.234
O -0.631 1.394 -0.686 -0.419 0.565 -0.245
N 0.097 0.403 -0.087 -0.825 -3.581 0.537
C -0.657 -0.694 0.000 1.698 2.087 0.283
C -0.137 -1.952 0.575 0.160 2.080 -0.771
C -0.960 -3.047 0.623 -1.005 -0.249 -0.104
C -0.547 -4.244 1.144 2.166 0.398 0.519
C 0.800 -4.291 1.594 -1.362 -1.191 -0.058
Cl 1.395 -5.800 2.256 -0.110 0.436 -0.160
C 1.634 -3.202 1.523 -0.404 0.105 -0.059
C 1.172 -2.011 1.014 -0.105 -0.329 0.033
H -0.665 5.710 -1.944 0.402 -0.521 0.237
H 0.844 4.821 -2.210 -0.363 -0.167 0.389
H 0.334 5.272 -0.602 0.601 0.366 1.346
H -1.642 3.752 -0.719 -0.333 0.052 -0.012
H -1.129 3.254 -2.386 0.062 0.587 1.162
H -1.685 -0.612 -0.299 -0.431 -0.202 -0.278
H -1.965 -2.950 0.255 -0.305 0.001 -0.092
H -1.185 -5.082 1.209 -0.434 -0.752 0.061
H 2.615 -3.268 1.881 1.251 -0.216 0.423
H 1.810 -1.157 0.946 0.189 0.353 -0.008

# COc1ccc([C@H]2CCC=C2CC(=O)O)cc1

Energy above the relaxed shape: 0.510 eV

33
positions, forces
C -0.827 -3.892 3.201 0.777 0.431 0.595
O -1.589 -3.267 2.200 0.227 0.537 -0.639
C -0.922 -2.359 1.399 -0.598 0.115 -0.237
C -1.716 -1.736 0.391 0.970 -0.986 1.037
C -1.142 -0.843 -0.489 0.140 -0.781 2.216
C 0.163 -0.450 -0.286 1.643 0.312 -1.898
C 0.803 0.553 -1.270 -0.817 0.287 1.220
C 0.676 0.209 -2.747 1.130 0.804 -0.606
C 0.517 1.581 -3.506 0.267 -0.903 1.334
C -0.007 2.438 -2.387 -0.807 0.972 -2.618
C 0.089 1.908 -1.214 1.051 -1.268 2.245
C -0.303 2.528 0.076 -1.207 -0.927 0.346
C 0.792 2.776 1.035 1.234 0.088 0.597
O 1.963 2.513 0.838 -1.016 0.430 0.579
O 0.324 3.355 2.200 2.218 -0.123 -0.040
C 0.950 -1.095 0.648 0.379 0.719 0.488
C 0.428 -2.020 1.532 -1.214 -0.395 -0.138
H -1.490 -4.584 3.722 0.145 0.147 -0.120
H 0.044 -4.425 2.787 -0.375 -0.004 0.019
H -0.419 -3.134 3.915 -0.403 -0.535 -0.336
H -2.743 -2.020 0.358 -0.537 -0.092 -0.192
H -1.751 -0.384 -1.181 -1.069 0.943 -1.594
H 1.840 0.714 -0.952 -0.107 -0.088 -0.182
H -0.192 -0.374 -2.920 -0.869 -0.600 -0.104
H 1.540 -0.359 -3.082 0.006 -0.088 -0.168
H 1.485 1.968 -3.802 0.180 0.016 -0.360
H -0.140 1.493 -4.362 -0.053 0.129 -0.171
H -0.465 3.384 -2.592 -0.078 0.492 0.023
H -1.034 1.878 0.613 0.418 0.307 -0.301
H -0.824 3.449 -0.075 -0.337 0.697 -0.157
H 1.163 3.534 2.732 -1.605 -0.369 -0.899
H 1.980 -0.782 0.794 -0.061 -0.031 -0.217
H 1.026 -2.444 2.304 0.370 -0.234 0.280